Electron affinities of radicals (calculated, isolated molecules, 298.15 K, machine-learned potential, ±0.4 kcal/mol)

| radical | anion | electron affinity (kcal/mol) |
| --- | --- | --- |
| CN1C[C]1C(=O)O | CN1C[C-]1C(=O)O | 38.5 |
| CN1CC1C([O])=O | CN1CC1C(=O)[O-] | 81.9 |
| CN1C[C]1S(C)(=O)=O | CN1C[C-]1S(C)(=O)=O | 48.3 |
| [CH2]S(=O)(=O)C1CN1C | [CH2-]S(=O)(=O)C1CN1C | 53.8 |
| COC1CN1[CH]C#N | COC1CN1[CH-]C#N | 31.9 |
| CP(C)C1CN1[S] | CP(C)C1CN1[S-] | 44.6 |